## Geometry, calculated (gas phase, Å, at the energy minimum)

### CO/C(Cc1ccc(C)cc1)=N/CO, C11H15NO2

Rotational constants (GHz): 1.070, 0.389, 0.322

29
C11H15NO2
H -0.0276 -0.0381 -2.4625
H -0.9837 2.4753 -0.0935
C -1.8488 0.6951 0.6448
H 4.3216 -1.8155 -0.1430
C -1.0505 1.4326 -0.3984
H -2.2982 1.3357 3.7714
H -3.8261 -2.2354 0.0519
H -2.5018 -0.4403 -1.5920
O -3.6731 -1.8654 -0.8208
H -1.5705 1.3896 -1.3540
C 1.2690 0.9912 0.4838
C -2.4503 0.6900 2.9136
C -2.4960 -1.1012 -0.7230
H 4.4376 -1.3423 -1.8358
C 4.2435 -0.9731 -0.8308
C 2.8863 -0.3351 -0.7413
C 0.3289 0.8334 -0.5366
H 3.2428 0.5520 1.1806
C 0.6843 0.0916 -1.6572
N -2.4750 -0.4000 0.5346
H -2.0159 -0.2923 3.0859
C 1.9488 -0.4836 -1.7580
O -1.7925 1.3400 1.8278
H 5.0279 -0.2636 -0.5707
C 2.5265 0.4163 0.3802
H -1.6102 -1.7425 -0.7797
H 1.0072 1.5675 1.3618
H -3.5104 0.5724 2.7018
H 2.2063 -1.0544 -2.6408

### CO/C(Cc1ccc(C)cc1)=N\CO, C11H15NO2

Rotational constants (GHz): 1.336, 0.335, 0.300

29
C11H15NO2
C 1.3123 1.3562 -0.8749
C -2.0308 -2.0784 0.9171
C -0.6928 -2.1737 0.5362
H -3.4950 -2.8245 2.3040
H -1.9935 -3.7516 2.2652
C -2.7290 -0.9225 0.5723
H -2.6689 0.9971 -0.3802
H 4.1411 0.6005 -2.8652
H 3.7721 0.7925 -0.1375
C 0.4900 2.4646 1.0936
N 2.2738 0.9765 -1.6081
O 4.5397 0.5880 -1.9920
H -0.6992 2.0248 -1.2069
H 3.8018 2.2907 -1.0809
C -2.1088 0.1041 -0.1310
C -0.7732 0.0021 -0.5127
H -0.0630 0.8514 -2.3524
C -2.7058 -3.1997 1.6549
H -3.7667 -0.8200 0.8631
H -0.1277 -3.0591 0.7982
C 3.6176 1.2125 -1.1318
H 0.9394 2.8292 2.0110
O 1.5686 1.9396 0.3247
C -0.1081 1.1126 -1.2968
H -0.2443 1.6963 1.3266
C -0.0704 -1.1515 -0.1706
H 0.0105 3.2946 0.5760
H 0.9689 -1.2477 -0.4583
H -3.1588 -3.9044 0.9564